## Reaction enthalpies from bond strengths (calculated, gas phase, 298.15 K, bond dissociation enthalpies in kcal/mol, ±0.6 kcal/mol)

CC(C)(C)c1cccc(CCN)c1 + ammonia, N → NCN + Cc1cccc(C(C)(C)C)c1: ΔH 7.1 kcal/mol
  broken: C-C in CC(C)(C)c1cccc(CCN)c1 71.1, N-H in ammonia, N 107.2
  formed: C-N in NCN 81.9, C-H in Cc1cccc(C(C)(C)C)c1 89.3

CC(C)CCc1cccc(C(F)(F)F)c1 + bromine, BrBr → CC(C)Br + FC(F)(F)c1cccc(CCBr)c1: ΔH -8.3 kcal/mol
  broken: C-C in CC(C)CCc1cccc(C(F)(F)F)c1 88.2, Br-Br in bromine, BrBr 46.0
  formed: C-Br in CC(C)Br 71.2, C-Br in FC(F)(F)c1cccc(CCBr)c1 71.3

CC(C)CCc1cccc(CN)c1 + hydrogen, [H][H] → propane, CCC + CCc1cccc(CN)c1: ΔH -8.0 kcal/mol
  broken: C-C in CC(C)CCc1cccc(CN)c1 88.0, H-H in hydrogen, [H][H] 104.1
  formed: C-H in propane, CCC 98.4, C-H in CCc1cccc(CN)c1 101.7

CC(C)CCc1cccc(Cc2ccccc2)c1 + chlorine, ClCl → CC(C)C(Cl)Cc1cccc(Cc2ccccc2)c1 + hydrogen chloride, Cl: ΔH -30.8 kcal/mol
  broken: C-H in CC(C)CCc1cccc(Cc2ccccc2)c1 99.4, Cl-Cl in chlorine, ClCl 57.8
  formed: C-Cl in CC(C)C(Cl)Cc1cccc(Cc2ccccc2)c1 85.0, H-Cl in hydrogen chloride, Cl 103.0